## Proton affinities (computed, gas phase, 298.15 K, machine-learned potential, ±0.5 kcal/mol)

### CCc1cocc1SC

{"ion_formed": "CCc1cocc1[SH+]C", "atom": "S", "proton_affinity_kcal_per_mol": 200.3}

### C#Cc1ccc2c(S)c[nH]c2c1

{"ion_formed": "C#Cc1ccc2c([SH2+])c[nH]c2c1", "atom": "S", "proton_affinity_kcal_per_mol": 191.5}

### NC1CCC(F)C1=O

{"ion_formed": "[NH3+]C1CCC(F)C1=O", "atom": "N", "proton_affinity_kcal_per_mol": 212.7}

### C=CC(OC)OCC=COC

{"ion_formed": "C=CC(OC)OCC=C[OH+]C", "atom": "O", "proton_affinity_kcal_per_mol": 211.0}
{"ion_formed": "C=CC(OCC=COC)[OH+]C", "atom": "O", "proton_affinity_kcal_per_mol": 210.7}
{"ion_formed": "C=CC(OC)[OH+]CC=COC", "atom": "O", "proton_affinity_kcal_per_mol": 208.9}

### NNC1CNCNC1

{"ion_formed": "NNC1CNC[NH2+]C1", "atom": "N", "proton_affinity_kcal_per_mol": 233.3}
{"ion_formed": "[NH3+]NC1CNCNC1", "atom": "N", "proton_affinity_kcal_per_mol": 232.7}
{"ion_formed": "N[NH2+]C1CNCNC1", "atom": "N", "proton_affinity_kcal_per_mol": 226.5}

### NS(=O)(=O)C1CCc2ncoc2C1

{"ion_formed": "NS(=O)(=O)C1CCc2[nH+]coc2C1", "atom": "N", "proton_affinity_kcal_per_mol": 218.5}
{"ion_formed": "NS(=O)(=[OH+])C1CCc2ncoc2C1", "atom": "O", "proton_affinity_kcal_per_mol": 190.7}

### CP(C)CCN

{"ion_formed": "C[PH+](C)CCN", "atom": "P", "proton_affinity_kcal_per_mol": 235.0}
{"ion_formed": "CP(C)CC[NH3+]", "atom": "N", "proton_affinity_kcal_per_mol": 224.9}

### CN(C)c1ccccc1C(N)=O

{"ion_formed": "C[NH+](C)c1ccccc1C(N)=O", "atom": "N", "proton_affinity_kcal_per_mol": 236.4}

### COc1cc(-c2ccccc2)no1

{"ion_formed": "COc1cc(-c2ccccc2)[nH+]o1", "atom": "N", "proton_affinity_kcal_per_mol": 218.2}
{"ion_formed": "C[OH+]c1cc(-c2ccccc2)no1", "atom": "O", "proton_affinity_kcal_per_mol": 171.4}

### CC(=O)c1ccc([N+](=O)[O-])cn1

{"ion_formed": "CC(=O)c1ccc([N+](=O)[O-])c[nH+]1", "atom": "N", "proton_affinity_kcal_per_mol": 209.5}
{"ion_formed": "CC(=[OH+])c1ccc([N+](=O)[O-])cn1", "atom": "O", "proton_affinity_kcal_per_mol": 198.3}

### CN(c1nncs1)C1CC(C(=O)NC2CCCCC2P(C)C)C1

{"ion_formed": "CN(c1[nH+]ncs1)C1CC(C(=O)NC2CCCCC2P(C)C)C1", "atom": "N", "proton_affinity_kcal_per_mol": 244.1}
{"ion_formed": "CN(c1nncs1)C1CC(C(=O)NC2CCCCC2[PH+](C)C)C1", "atom": "P", "proton_affinity_kcal_per_mol": 241.6}
{"ion_formed": "CN(c1n[nH+]cs1)C1CC(C(=O)NC2CCCCC2P(C)C)C1", "atom": "N", "proton_affinity_kcal_per_mol": 228.6}
{"ion_formed": "C[NH+](c1nncs1)C1CC(C(=O)NC2CCCCC2P(C)C)C1", "atom": "N", "proton_affinity_kcal_per_mol": 228.1}

### CC(=O)Nc1cccc(S)n1

{"ion_formed": "CC(=[OH+])Nc1cccc(S)n1", "atom": "O", "proton_affinity_kcal_per_mol": 221.7}
{"ion_formed": "CC(=O)Nc1cccc([SH2+])n1", "atom": "S", "proton_affinity_kcal_per_mol": 188.5}